## Computed conformers of COC(=O)c1cc(OC)ccc1/C=N\O (isolated molecules, atoms numbered as in the SMILES, hydrogens last, machine-learned potential, ±0.4 kJ/mol)

conformer,shape,relative energy (kJ/mol)
1,C1-O2-C3-O4 -1°; O2-C3-C5-C6 -11°; C6-C7-O8-C9 1°; C11-C12-C13-N14 -44°; C13-N14-O15-H26 -176°,0.0
2,C1-O2-C3-O4 0°; O2-C3-C5-C6 168°; C6-C7-O8-C9 1°; C11-C12-C13-N14 -48°; C13-N14-O15-H26 -177°,1.1
3,C1-O2-C3-O4 1°; O2-C3-C5-C6 14°; C6-C7-O8-C9 180°; C11-C12-C13-N14 42°; C13-N14-O15-H26 175°,1.2